Proton affinities of CC1CCCC(Cl)O1 (computed, gas phase, 298.15 K, from a machine-learned potential, ±1.9 kJ/mol)

| ion formed | atom | proton affinity (kJ/mol) |
| --- | --- | --- |
| CC1CCCC(Cl)[OH+]1 | O | 806 |